## Calculated conformers (isolated molecules, atoms numbered as in the SMILES, hydrogens last, ±0.1 kcal/mol)

### CP(C)c1cc(C(=O)O)c(OC(F)(F)F)cc1[Si](C)(C)C

| conformer | shape | energy above the lowest (kcal/mol) |
| --- | --- | --- |
| 1 | C1-P2-C4-C5 -56°; C5-C6-C7-O8 -14°; C6-C7-O9-H29 -179°; C6-C10-O11-C12 -94°; C10-O11-C12-F13 174° | 0.00 |
| 2 | C1-P2-C4-C5 -51°; C5-C6-C7-O8 -163°; C6-C7-O9-H29 -179°; C6-C10-O11-C12 -106°; C10-O11-C12-F13 168° | 0.58 |
| 3 | C1-P2-C4-C5 -66°; C5-C6-C7-O8 -168°; C6-C7-O9-H29 -179°; C6-C10-O11-C12 -103°; C10-O11-C12-F13 -73° | 0.66 |
| 4 | C1-P2-C4-C5 -52°; C5-C6-C7-O8 -2°; C6-C7-O9-H29 0°; C6-C10-O11-C12 -158°; C10-O11-C12-F13 -73° | 1.54 |
| 5 | C1-P2-C4-C5 -63°; C5-C6-C7-O8 1°; C6-C7-O9-H29 0°; C6-C10-O11-C12 -166°; C10-O11-C12-F13 172° | 1.61 |

### CP(C)c1cc(C(=O)c2ccccc2[Si](C)(C)C)cnn1

| conformer | shape | energy above the lowest (kcal/mol) |
| --- | --- | --- |
| 1 | C1-P2-C4-C5 67°; C5-C6-C7-O8 150°; C6-C7-C9-C10 -41°; C13-C14-Si15-C16 18° | 0.00 |
| 2 | C1-P2-C4-C5 42°; C5-C6-C7-O8 -27°; C6-C7-C9-C10 -37°; C13-C14-Si15-C16 -100° | 0.02 |
| 3 | C1-P2-C4-C5 -147°; C5-C6-C7-O8 151°; C6-C7-C9-C10 -41°; C13-C14-Si15-C16 -100° | 0.08 |
| 4 | C1-P2-C4-C5 -66°; C5-C6-C7-O8 -27°; C6-C7-C9-C10 -37°; C13-C14-Si15-C16 -100° | 0.14 |
| 5 | C1-P2-C4-C5 -146°; C5-C6-C7-O8 -149°; C6-C7-C9-C10 40°; C13-C14-Si15-C16 -18° | 0.17 |

### CP(C)c1cc(C(=O)c2cncnn2)nnn1

| conformer | shape | energy above the lowest (kcal/mol) |
| --- | --- | --- |
| 1 | C1-P2-C4-C5 -159°; C5-C6-C7-O8 -33°; C6-C7-C9-C10 148° | 0.00 |
| 2 | C1-P2-C4-C5 -127°; C5-C6-C7-O8 -36°; C6-C7-C9-C10 151° | 0.57 |
| 3 | C1-P2-C4-C5 -134°; C5-C6-C7-O8 -36°; C6-C7-C9-C10 150° | 0.58 |
| 4 | C1-P2-C4-C5 -161°; C5-C6-C7-O8 -137°; C6-C7-C9-C10 -177° | 1.34 |
| 5 | C1-P2-C4-C5 -134°; C5-C6-C7-O8 -6°; C6-C7-C9-C10 -44° | 1.98 |